Calculated reaction enthalpies from bond strengths (isolated molecules, 298.15 K, bond dissociation enthalpies in kcal/mol, ±0.5 kcal/mol)

C=CCOC(C=C)CC + hydrogen peroxide (OO) -> C=CCOC(O)C=C + ethanol (CCO); broken C-C in C=CCOC(C=C)CC 71.8, O-O in hydrogen peroxide (OO) 50.1; formed C-O in C=CCOC(O)C=C 83.8, C-O in ethanol (CCO) 93.9; ΔH 121.9 - 177.7 = -55.8 kcal/mol

C=CCOC(C=C)CCO + hydrogen peroxide (OO) -> vinyl alcohol (C=CO) + C=CCOC(O)CCO; broken C-C in C=CCOC(C=C)CCO 97.9, O-O in hydrogen peroxide (OO) 50.1; formed C-O in vinyl alcohol (C=CO) 109.7, C-O in C=CCOC(O)CCO 100.1; ΔH 148.0 - 209.8 = -61.8 kcal/mol